Computed effects of one substituent (gas phase, 298.15 K, ±0.02 eV)

Bond dissociation enthalpy:

substituent: molecule, product, bond dissociation enthalpy (eV)
bromo: CN(C)CCCCBr, [CH2]CN(C)C + [CH2]CBr, 3.813
mercapto: CN(C)CCCCS, [CH2]CN(C)C + [CH2]CS, 3.816
H: CCCCN(C)C, [CH2]C + [CH2]CN(C)C, 3.821
isopropyl: CC(C)CCCCN(C)C, [CH2]CC(C)C + [CH2]CN(C)C, 3.825
ethyl: CCCCCCN(C)C, [CH2]CCC + [CH2]CN(C)C, 3.835
methylthio: CSCCCCN(C)C, [CH2]CSC + [CH2]CN(C)C, 3.837
dimethylamino: CN(C)CCCCN(C)C, [CH2]CN(C)C + [CH2]CN(C)C, 3.843
benzyl: CN(C)CCCCCc1ccccc1, [CH2]CN(C)C + [CH2]CCc1ccccc1, 3.851
vinyl: C=CCCCCN(C)C, [CH2]CC=C + [CH2]CN(C)C, 3.866
methylsulfonyl: CN(C)CCCCS(C)(=O)=O, [CH2]CN(C)C + [CH2]CS(C)(=O)=O, 3.867
chloro: CN(C)CCCCCl, [CH2]CN(C)C + [CH2]CCl, 3.888
acetyl: CC(=O)CCCCN(C)C, [CH2]CC(C)=O + [CH2]CN(C)C, 3.892
hydroxymethyl: CN(C)CCCCCO, [CH2]CN(C)C + [CH2]CCO, 3.893
formyl: CN(C)CCCCC=O, [CH2]CN(C)C + [CH2]CC=O, 3.893
methoxy: COCCCCN(C)C, [CH2]COC + [CH2]CN(C)C, 3.904
trifluoromethyl: CN(C)CCCCC(F)(F)F, [CH2]CN(C)C + [CH2]CC(F)(F)F, 3.906
fluoro: CN(C)CCCCF, [CH2]CN(C)C + [CH2]CF, 3.916
acetoxy: CC(=O)OCCCCN(C)C, [CH2]COC(C)=O + [CH2]CN(C)C, 3.916
acetamido: CC(=O)NCCCCN(C)C, [CH2]CNC(C)=O + [CH2]CN(C)C, 3.994
hydroxy: CN(C)CCCCO, [CH2]CN(C)C + [CH2]CO, 4.015

nitro: O=C(O)CNS(=O)(=O)c1cccc([N+](=O)[O-])c1, O=C(O)CN[S](=O)=O + O=[N+]([O-])c1c[c]ccc1, 3.592
chloro: O=C(O)CNS(=O)(=O)c1cccc(Cl)c1, O=C(O)CN[S](=O)=O + Clc1c[c]ccc1, 3.623
formyl: O=Cc1cccc(S(=O)(=O)NCC(=O)O)c1, O=Cc1c[c]ccc1 + O=C(O)CN[S](=O)=O, 3.628
cyano: N#Cc1cccc(S(=O)(=O)NCC(=O)O)c1, N#Cc1c[c]ccc1 + O=C(O)CN[S](=O)=O, 3.677
fluoro: O=C(O)CNS(=O)(=O)c1cccc(F)c1, O=C(O)CN[S](=O)=O + Fc1c[c]ccc1, 3.684
cyclopropyl: O=C(O)CNS(=O)(=O)c1cccc(C2CC2)c1, O=C(O)CN[S](=O)=O + [c]1cccc(C2CC2)c1, 3.698
trifluoromethyl: O=C(O)CNS(=O)(=O)c1cccc(C(F)(F)F)c1, O=C(O)CN[S](=O)=O + FC(F)(F)c1c[c]ccc1, 3.698
H: O=C(O)CNS(=O)(=O)c1ccccc1, O=C(O)CN[S](=O)=O + [c]1ccccc1, 3.715
acetyl: CC(=O)c1cccc(S(=O)(=O)NCC(=O)O)c1, CC(=O)c1c[c]ccc1 + O=C(O)CN[S](=O)=O, 3.718
vinyl: C=Cc1cccc(S(=O)(=O)NCC(=O)O)c1, C=Cc1c[c]ccc1 + O=C(O)CN[S](=O)=O, 3.724
methyl: Cc1cccc(S(=O)(=O)NCC(=O)O)c1, Cc1c[c]ccc1 + O=C(O)CN[S](=O)=O, 3.726
hydroxy: O=C(O)CNS(=O)(=O)c1cccc(O)c1, O=C(O)CN[S](=O)=O + Oc1c[c]ccc1, 3.729
methylsulfonyl: CS(=O)(=O)c1cccc(S(=O)(=O)NCC(=O)O)c1, CS(=O)(=O)c1c[c]ccc1 + O=C(O)CN[S](=O)=O, 3.734
acetamido: CC(=O)Nc1cccc(S(=O)(=O)NCC(=O)O)c1, CC(=O)Nc1c[c]ccc1 + O=C(O)CN[S](=O)=O, 3.742
amino: Nc1cccc(S(=O)(=O)NCC(=O)O)c1, Nc1c[c]ccc1 + O=C(O)CN[S](=O)=O, 3.744
ethyl: CCc1cccc(S(=O)(=O)NCC(=O)O)c1, CCc1c[c]ccc1 + O=C(O)CN[S](=O)=O, 3.748
isopropyl: CC(C)c1cccc(S(=O)(=O)NCC(=O)O)c1, CC(C)c1c[c]ccc1 + O=C(O)CN[S](=O)=O, 3.749
methylthio: CSc1cccc(S(=O)(=O)NCC(=O)O)c1, CSc1c[c]ccc1 + O=C(O)CN[S](=O)=O, 3.752
carbamoyl: NC(=O)c1cccc(S(=O)(=O)NCC(=O)O)c1, NC(=O)c1c[c]ccc1 + O=C(O)CN[S](=O)=O, 3.761
aminomethyl: NCc1cccc(S(=O)(=O)NCC(=O)O)c1, NCc1c[c]ccc1 + O=C(O)CN[S](=O)=O, 3.844

Proton affinity:

substituent: molecule, product, proton affinity (eV)
nitro: CS(=O)(=O)CC(N)C[N+](=O)[O-], CS(=O)(=O)CC([NH3+])C[N+](=O)[O-], 9.460
fluoro: CS(=O)(=O)CC(N)CF, CS(=O)(=O)CC([NH3+])CF, 9.565
chloro: CS(=O)(=O)CC(N)CCl, CS(=O)(=O)CC([NH3+])CCl, 9.576
bromo: CS(=O)(=O)CC(N)CBr, CS(=O)(=O)CC([NH3+])CBr, 9.581
mercapto: CS(=O)(=O)CC(N)CS, CS(=O)(=O)CC([NH3+])CS, 9.655
formyl: CS(=O)(=O)CC(N)CC=O, CS(=O)(=O)CC([NH3+])CC=O, 9.752
carboxy: CS(=O)(=O)CC(N)CC(=O)O, CS(=O)(=O)CC([NH3+])CC(=O)O, 9.790
methylsulfonyl: CS(=O)(=O)CC(N)CS(C)(=O)=O, CS(=O)(=O)CC([NH3+])CS(C)(=O)=O, 9.792
methylthio: CSCC(N)CS(C)(=O)=O, CSCC([NH3+])CS(C)(=O)=O, 9.796
isopropyl: CC(C)CC(N)CS(C)(=O)=O, CC(C)CC([NH3+])CS(C)(=O)=O, 9.819
cyclopropyl: CS(=O)(=O)CC(N)CC1CC1, CS(=O)(=O)CC([NH3+])CC1CC1, 9.824
tert-butyl: CC(C)(C)CC(N)CS(C)(=O)=O, CC(C)(C)CC([NH3+])CS(C)(=O)=O, 9.854
phenyl: CS(=O)(=O)CC(N)Cc1ccccc1, CS(=O)(=O)CC([NH3+])Cc1ccccc1, 9.870
methoxy: COCC(N)CS(C)(=O)=O, COCC([NH3+])CS(C)(=O)=O, 9.896
acetoxy: CC(=O)OCC(N)CS(C)(=O)=O, CC(=O)OCC([NH3+])CS(C)(=O)=O, 9.897
methoxycarbonyl: COC(=O)CC(N)CS(C)(=O)=O, COC(=O)CC([NH3+])CS(C)(=O)=O, 9.898
amino: CS(=O)(=O)CC(N)CN, CS(=O)(=O)CC([NH3+])CN, 9.947
benzyl: CS(=O)(=O)CC(N)CCc1ccccc1, CS(=O)(=O)CC([NH3+])CCc1ccccc1, 10.017
acetamido: CC(=O)NCC(N)CS(C)(=O)=O, CC(=O)NCC([NH3+])CS(C)(=O)=O, 10.108
aminomethyl: CS(=O)(=O)CC(N)CCN, CS(=O)(=O)CC([NH3+])CCN, 10.212